Calculated acidities (isolated molecules, 298.15 K, machine-learned potential, ±1.8 kJ/mol)

CC(=O)C(Cl)Cl:

ion formed: atom | deprotonation enthalpy (kJ/mol)
- CC(=O)[C-](Cl)Cl: C | 1472
- [CH2-]C(=O)C(Cl)Cl: C | 1479

CC(=O)NC(Cl)Cl:

- CC(=O)[N-]C(Cl)Cl: N | 1418
- [CH2-]C(=O)NC(Cl)Cl: C | 1501